Conformers of OCC[C@H]1CN1c1ccc(Cl)cc1, computed (isolated molecules, atoms numbered as in the SMILES, hydrogens last, ±0.1 kcal/mol):

conformer: shape | ΔE (kcal/mol)
1: H14-O1-C2-C3 56°; O1-C2-C3-C4 -67°; C2-C3-C4-C5 -40°; C5-N6-C7-C8 51° | 0.00
2: H14-O1-C2-C3 -33°; O1-C2-C3-C4 70°; C2-C3-C4-C5 -134°; C5-N6-C7-C8 55° | 0.35
3: H14-O1-C2-C3 -69°; O1-C2-C3-C4 -58°; C2-C3-C4-C5 -140°; C5-N6-C7-C8 -125° | 1.06
4: H14-O1-C2-C3 -178°; O1-C2-C3-C4 63°; C2-C3-C4-C5 88°; C5-N6-C7-C8 59° | 2.31
5: H14-O1-C2-C3 -175°; O1-C2-C3-C4 -179°; C2-C3-C4-C5 -144°; C5-N6-C7-C8 -126° | 2.37